Geometry and vibrations, calculated (isolated molecules, Å, at the energy minimum):

C#Cc1c(C#N)cccc1C(C)C, C12H11N:

24
C#Cc1c(C#N)cccc1C(C)C C12H11N
H -0.0953 -2.8253 -2.0537
H -1.7125 -1.8176 1.1785
H -0.1030 3.8959 0.4731
H -0.9038 -1.3207 -2.4862
C -0.2771 -1.4364 -0.4085
C 0.8062 2.0023 0.8810
H 3.3883 -1.4288 2.3179
H -1.5970 -3.1043 -0.0270
H -1.8640 2.9114 -0.9800
C -0.2101 0.0508 -0.1526
H -1.9192 0.4852 -1.3654
C 1.7773 -0.2044 1.2921
H 0.5443 -1.9000 0.1375
C 1.8171 2.5811 1.7174
C 2.6332 -0.8583 1.8363
H -2.4435 -1.6084 -0.4136
C -1.5860 -2.0242 0.1167
C -0.0941 -1.7475 -1.8930
C -1.1492 0.9050 -0.7322
C -0.1423 2.8323 0.2919
C 0.7830 0.6094 0.6661
H 0.8467 -1.3455 -2.2664
C -1.1226 2.2761 -0.5178
N 2.6237 3.0721 2.3879

Frequencies (harmonic, cm-1): 12, 66, 117, 140, 140, 162, 229, 234, 263, 289, 307, 355, 423, 446, 464, 473, 538, 556, 626, 629, 640, 648, 667, 764, 800, 818, 857, 935, 939, 954, 975, 1000, 1065, 1111, 1141, 1186, 1195, 1210, 1258, 1289, 1302, 1359, 1379, 1404, 1423, 1480, 1492, 1496, 1499, 1511, 1518, 1619, 1634, 2166, 2280, 3034, 3035, 3074, 3107, 3115, 3118, 3120, 3184, 3202, 3217, 3460
Zero-point energy: 503.3 kJ/mol
Entropy at 298.15 K (vibrations below 60 cm^-1 counted as 60): 460.0 J/(mol K)
Rotational constants (GHz): 1.252, 0.637, 0.464

C#Cc1c(CO)cccc1S(C)(=O)=O, C10H10O3S:

24
C#Cc1c(CO)cccc1S(C)(=O)=O C10H10O3S
H -2.2417 1.6581 -2.7765
H -1.2323 2.5587 0.8272
C 1.1867 -1.5512 0.9089
C 0.5106 -1.0090 -0.1754
H 1.4909 -1.4532 3.0264
H -0.0794 0.4406 3.3433
C -1.0889 0.6528 -1.1011
H 1.8624 -2.3763 0.7407
H -2.1962 2.8130 2.9284
C 0.0921 0.0287 2.3610
C 1.6239 -0.4818 -2.6722
C -1.5441 1.7248 1.4624
O -1.5634 2.1017 2.8265
H 0.9773 0.3882 -2.7383
H -2.5367 1.4118 1.1255
H 1.8031 -0.9010 -3.6601
H 2.5632 -0.2513 -2.1781
C -1.6998 1.2086 -1.9815
C -0.3826 0.0612 -0.0080
C 0.9710 -1.0314 2.1785
C -0.5853 0.5821 1.2801
S 0.7987 -1.7501 -1.7633
O -0.4623 -2.0055 -2.3895
O 1.7327 -2.8194 -1.5651

Frequencies (harmonic, cm-1): 52, 67, 98, 130, 140, 151, 199, 210, 236, 239, 271, 291, 310, 366, 392, 409, 464, 496, 540, 558, 560, 600, 635, 658, 665, 746, 777, 800, 812, 862, 954, 978, 982, 1010, 1044, 1084, 1106, 1161, 1186, 1203, 1211, 1224, 1274, 1286, 1323, 1351, 1378, 1447, 1459, 1467, 1475, 1495, 1510, 1612, 1638, 2162, 3012, 3048, 3061, 3166, 3180, 3198, 3220, 3228, 3458, 3870
Zero-point energy: 473.7 kJ/mol
Entropy at 298.15 K (vibrations below 60 cm^-1 counted as 60): 486.8 J/(mol K)
Rotational constants (GHz): 1.125, 0.457, 0.351

C#Cc1cccc(C(C)(C)C)c1C(C)=O, C14H16O:

31
C#Cc1cccc(C(C)(C)C)c1C(C)=O C14H16O
H -3.3498 0.1759 0.0964
H -0.1849 -0.1100 -2.5392
C -1.5323 -0.8970 0.3667
H 2.7922 -0.7866 -2.4646
C -2.2311 0.9665 2.3268
H 2.1129 -2.6105 -0.9512
H 0.7147 -1.5994 -2.8258
H 1.6801 3.2223 1.6364
C 1.6989 -1.8943 -0.2391
H 3.3093 0.1098 -1.0486
H -0.5150 2.9052 2.7670
C -0.5639 0.2253 0.6623
C 2.4677 -0.0621 -1.7183
C 0.2226 -1.0007 -2.0590
H 0.8712 -2.3625 0.2874
C -0.9829 1.1409 1.6447
H -2.4351 -0.0599 -1.3852
C 1.4626 1.4765 0.4141
C -2.7418 -0.5392 -0.4568
C 1.0451 2.3872 1.3773
H -0.5967 -1.6008 -1.6725
H 2.2331 0.8710 -2.2323
C -0.1740 2.2204 2.0045
H -4.1856 0.7021 3.4490
C 1.2495 -0.6287 -0.9827
H 2.4739 -1.6495 0.4878
H 2.4223 1.6369 -0.0492
C -3.2723 0.8311 2.9228
O -1.3575 -2.0105 0.8097
H -3.3217 -1.4345 -0.6624
C 0.6887 0.3749 0.0342

Frequencies (harmonic, cm-1): 56, 75, 95, 115, 140, 146, 157, 186, 228, 263, 267, 282, 303, 327, 335, 350, 373, 407, 444, 471, 498, 520, 544, 583, 618, 624, 633, 639, 666, 761, 766, 815, 818, 909, 930, 948, 956, 966, 976, 997, 1045, 1050, 1057, 1077, 1129, 1168, 1213, 1231, 1244, 1260, 1276, 1297, 1308, 1391, 1400, 1404, 1433, 1457, 1472, 1479, 1487, 1492, 1498, 1503, 1516, 1523, 1537, 1614, 1627, 1760, 2162, 3030, 3033, 3038, 3051, 3101, 3104, 3112, 3115, 3128, 3144, 3146, 3159, 3191, 3210, 3232, 3459
Zero-point energy: 679.2 kJ/mol
Entropy at 298.15 K (vibrations below 60 cm^-1 counted as 60): 507.4 J/(mol K)
Rotational constants (GHz): 0.898, 0.545, 0.392